## Heats of reaction, computed (isolated molecules, 298.15 K, ±3 kJ/mol)

reaction: type, reaction enthalpy (kJ/mol), Gibbs energy of reaction (kJ/mol)
C=CC1CC(CC)OC1=O + BrBr ⇌ CCC1CC(C(Br)CBr)C(=O)O1: addition of bromine to the C=C bond, -124.4, -75.2
C=CC1CC(CC)OC1=O + Cl ⇌ CCC1CC(CCCl)C(=O)O1: addition of hydrogen chloride to the C=C bond, -67.4, -22.0